# Calculated isomers of C8H18N2O2S (isolated molecules, 298.15 K, ±0.2 kcal/mol)

isomer,enthalpy above the lowest of these (kcal/mol)
CO[C@H]1CC[C@@H](CCO)S[C@@H]1NN,0.0
CO[C@H]1CC[C@H](CCO)S[C@@H]1NN,0.5
CO[C@H]1CC[C@H](CCO)S[C@H]1NN,0.6
CO[C@H]1CC[C@@H](CCO)S[C@H]1NN,1.3